Calculated positions (Å), relaxed molecules. Atoms in no particular order

{"atoms": ["H", "H", "C", "C", "H", "C", "C", "H", "C", "C", "C", "H", "C", "C", "C", "C", "H", "H", "H", "C", "H", "N", "O", "H", "C", "H", "C", "C", "H", "H"],
 "positions": [[-1.337, -1.4, 2.96], [-4.14, 0.309, -1.763], [-1.407, -1.746, 1.928], [3.489, 1.849, -2.834], [-3.127, -0.972, 0.031], [0.749, 0.741, 0.167], [2.557, 1.47, -1.81], [0.845, -2.341, 3.383], [0.787, 0.04, -1.037], [-1.342, -0.548, 1.015], [-2.295, -0.279, 0.104], [-3.396, 1.914, -2.298], [-2.365, 0.88, -0.771], [-3.353, 1.044, -1.661], [-0.283, -2.701, 1.643], [0.764, -2.878, 2.447], [0.11, -0.787, -1.2], [1.59, 2.327, 1.325], [-2.371, -2.24, 1.796], [1.693, 0.397, -2.025], [-0.335, -3.241, 0.703], [4.24, 2.154, -3.661], [0.049, 0.726, 2.414], [1.563, -3.558, 2.19], [2.523, 2.18, -0.606], [-1.598, 1.638, -0.687], [1.626, 1.807, 0.38], [-0.174, 0.353, 1.278], [1.736, -0.146, -2.958], [3.2, 3.008, -0.454]]}

SMILES: C=C/C=C(/CC=C)C(=O)c1ccc(C#N)cc1

---

{"atoms": ["O", "H", "N", "H", "C", "C", "C", "H", "H", "H", "S", "Si", "H", "O", "C", "H", "H", "H"],
 "positions": [[-0.059, 2.443, -1.772], [-0.489, -3.718, 0.516], [0.622, -0.696, 2.565], [-0.002, 1.794, 1.679], [0.212, 0.056, -0.816], [-0.344, -0.99, 0.154], [0.172, -0.817, 1.505], [1.328, 2.429, 0.653], [-1.432, -0.892, 0.187], [-0.162, 3.384, 0.878], [-0.499, 1.689, -0.636], [0.068, -2.749, -0.439], [1.295, 0.15, -0.76], [-1.9, 1.513, -0.377], [0.253, 2.381, 0.801], [-0.057, -0.195, -1.844], [1.533, -2.875, -0.523], [-0.536, -2.907, -1.773]]}

SMILES: CS(=O)(=O)C[C@@H]([SiH3])C#N

---

{"atoms": ["C", "H", "H", "H", "H", "C", "H", "H", "H", "O", "C", "H", "C", "C", "H", "O", "H", "C", "H", "H", "H", "H", "H", "C", "H", "C", "H", "O", "H", "C", "C"],
 "positions": [[1.131, 1.714, -0.376], [-0.112, 0.619, 1.943], [-2.363, -2.1, -1.862], [-1.888, 2.118, -2.034], [1.713, 1.563, -1.289], [-0.836, 2.323, -1.843], [1.628, -0.205, 0.414], [3.74, 1.065, 0.04], [0.875, 2.027, 2.351], [-0.464, 0.084, -1.038], [1.697, 0.836, 0.74], [3.275, 2.204, 1.305], [-1.436, -4.151, 0.285], [0.911, 0.981, 2.038], [1.387, 0.411, 2.836], [-2.531, 0.034, -0.137], [-0.729, 3.382, -1.609], [-1.61, -0.513, -0.693], [-1.982, -4.89, 0.857], [3.607, 0.522, 1.714], [-0.643, -2.269, -1.457], [-0.95, 1.66, 0.19], [1.245, 2.766, -0.097], [-1.992, -2.813, 0.111], [-0.749, -4.537, -0.459], [3.166, 1.174, 0.961], [-2.943, -2.577, 0.571], [-0.937, -3.047, 1.047], [-0.262, 2.108, -2.744], [-0.333, 1.486, -0.688], [-1.617, -1.973, -1.076]]}

SMILES: CC(C)C[C@@H](C)OC(=O)C[C@H]1CO1

---

{"atoms": ["H", "N", "O", "O", "H", "O", "S", "H", "H", "C", "H", "H", "H", "C", "C", "O", "H", "H", "C", "C"],
 "positions": [[0.033, 2.413, -0.545], [0.858, 1.105, 1.363], [0.212, -1.342, 2.882], [-0.177, -2.308, 0.897], [2.012, -0.508, 0.782], [-1.865, 0.521, 0.395], [-1.161, 0.417, -0.853], [-0.087, 1.943, -2.281], [-0.085, 1.259, 1.703], [0.042, -1.992, -0.485], [-0.851, -2.261, -1.042], [1.027, -0.253, -1.365], [1.47, 1.191, 2.163], [0.954, -0.239, 0.841], [0.355, -0.494, -0.545], [-1.798, -0.19, -1.985], [0.889, -2.573, -0.848], [-1.511, 2.616, -1.44], [-0.608, 2.02, -1.33], [0.295, -1.324, 1.693]]}

SMILES: CS(=O)(=O)[C@@H]1COC(=O)[C@@H]1N

---

{"atoms": ["H", "S", "H", "H", "H", "C", "C", "C", "C", "O", "H", "O", "H", "C", "H", "H", "C", "H", "C", "H", "C", "C", "C", "C"],
 "positions": [[-2.978, 2.707, -1.664], [-2.647, 0.18, 0.872], [-0.469, 1.985, -1.35], [-4.556, 1.399, -0.022], [1.354, 0.691, -3.18], [0.333, -0.443, 1.867], [0.703, -0.781, -1.792], [1.475, -0.38, -3.01], [1.158, -0.167, -0.456], [2.334, 0.086, -0.305], [2.339, -1.278, 1.686], [-0.184, -1.602, -1.782], [1.117, -0.938, -3.869], [-1.295, 1.562, -0.794], [0.792, -1.354, 4.337], [2.537, -0.555, -2.845], [-1.131, 0.605, 0.177], [-0.468, -0.3, 2.586], [-2.646, 1.961, -0.959], [2.483, -2.026, 4.01], [-3.488, 1.297, -0.113], [0.121, -0.012, 0.604], [1.515, -1.114, 2.366], [1.603, -1.522, 3.64]]}

SMILES: C=C/C=C(\C(=O)C(C)=O)c1cccs1

---

{"atoms": ["O", "H", "C", "H", "C", "H", "H", "H", "C", "H", "C", "C", "O", "C", "H", "H", "C", "H", "H", "C", "C", "H", "H", "B", "C", "C", "H", "O"],
 "positions": [[-0.975, -1.304, 4.915], [-1.047, -3.073, 0.252], [-1.363, -0.896, -0.138], [2.409, 2.113, -4.434], [-1.153, -1.184, 2.351], [-2.124, 0.769, 4.882], [2.556, 3.763, -2.587], [-1.462, -2.656, -1.482], [0.993, 0.284, -1.969], [-0.643, -2.135, 2.204], [0.019, -1.332, -0.58], [2.119, 2.79, -2.415], [0.46, -0.971, -1.849], [2.036, 1.863, -3.452], [1.691, 3.163, -0.349], [1.405, -0.119, -4.026], [-1.067, -2.332, -0.533], [0.785, -1.347, 0.188], [-1.895, -0.318, -0.88], [1.634, 2.451, -1.161], [-1.572, -0.508, 1.268], [-0.525, -2.128, 4.729], [0.686, 0.956, 0.055], [-1.387, -0.645, 3.787], [1.066, 1.2, -0.925], [1.476, 0.614, -3.235], [-2.086, 0.434, 1.427], [-2.034, 0.543, 3.954]]}

SMILES: OB(O)/C=C/[C@@H]1C[C@H]1Oc1ccccc1